## Computed reaction thermochemistry (isolated molecules, 298.15 K, machine-learned potential, ±0.6 kcal/mol)

| reaction | type | ΔH (kcal/mol) | ΔG (kcal/mol) |
| --- | --- | --- | --- |
| COC(=O)c1ncon1 + chlorine (ClCl) -> COC(=O)c1noc(Cl)n1 + hydrogen chloride (Cl) | chlorination of the aromatic ring | -24.8 | -24.2 |
| COC(=O)c1ncon1 + water (O) -> methanol (CO) + O=C(O)c1ncon1 | hydrolysis of the C(=O)-O bond | 5.5 | 4.4 |
| COC(=O)c1ncon1 + chlorine (ClCl) -> O=C(OCCl)c1ncon1 + hydrogen chloride (Cl) | chlorination of a saturated carbon | -27.2 | -26.5 |
| COC(=O)c1ncon1 + nitric acid (O[N+](=O)[O-]) -> COC(=O)c1noc([N+](=O)[O-])n1 + water (O) | nitration of the aromatic ring with nitric acid | -14.0 | -12.8 |